**Calculated deprotonation enthalpies (isolated molecules, 298.15 K, ±0.02 eV)**

CC(C)CC(=O)NCC(N)=O:

ion formed: atom, deprotonation enthalpy (eV)
CC(C)CC(=O)[N-]CC(N)=O: N, 15.019
CC(C)CC(=O)NCC([NH-])=O: N, 15.143
CC(C)CC(=O)N[CH-]C(N)=O: C, 15.739
CC(C)[CH-]C(=O)NCC(N)=O: C, 15.752

C=COCC=CS(C)(=O)=O:

C=COCC=CS([CH2-])(=O)=O: C, 15.703

COc1cccc(CO)c1:

COc1cccc(C[O-])c1: O, 15.945